Conformers of O=CCC[C@@H](Cl)CCO (computed, gas phase, atoms numbered as in the SMILES, hydrogens last, ±0.4 kJ/mol)

conformer: shape, energy above the lowest (kJ/mol)
1: O1-C2-C3-C4 1°; C2-C3-C4-C5 71°; C3-C4-C5-Cl6 76°; C4-C5-C7-C8 65°; C5-C7-C8-O9 54°; hydrogen bond O9-H···O1 2.09 Å, 0.0
2: O1-C2-C3-C4 0°; C2-C3-C4-C5 176°; C3-C4-C5-Cl6 62°; C4-C5-C7-C8 174°; C5-C7-C8-O9 -61°, 5.5
3: O1-C2-C3-C4 3°; C2-C3-C4-C5 68°; C3-C4-C5-Cl6 62°; C4-C5-C7-C8 178°; C5-C7-C8-O9 86°, 6.7
4: O1-C2-C3-C4 2°; C2-C3-C4-C5 68°; C3-C4-C5-Cl6 62°; C4-C5-C7-C8 175°; C5-C7-C8-O9 -175°, 8.1
5: O1-C2-C3-C4 1°; C2-C3-C4-C5 70°; C3-C4-C5-Cl6 66°; C4-C5-C7-C8 -60°; C5-C7-C8-O9 74°, 10.2